# Geometry, computed (gas phase, Å, at the energy minimum)

26
C6H15NO3S
C -0.750 0.656 -0.684
H -0.072 -1.101 -1.662
H -0.264 1.346 0.006
H -3.180 1.903 -0.535
C 3.680 -0.184 1.034
C -2.038 0.125 -0.063
H 4.648 0.235 0.767
H -0.980 1.214 -1.594
H 2.382 0.150 2.415
O 3.258 0.488 2.196
H -3.703 -1.155 -0.570
H -2.404 1.952 1.051
H -1.761 -0.435 0.832
C 2.724 0.027 -0.138
H -2.190 -1.676 -1.287
S 1.263 -0.952 0.073
H 3.815 -1.255 1.211
O 0.772 -0.659 1.393
N 0.231 -0.369 -1.039
H 3.163 -0.280 -1.086
H 2.419 1.071 -0.191
H -3.839 0.959 0.799
C -2.914 1.304 0.339
C -2.778 -0.797 -1.022
H -3.039 -0.268 -1.941
O 1.557 -2.298 -0.305
SMILES: CC(C)CNS(=O)(=O)CCO

27
C11H9F3O3S
H 3.838 3.298 -0.581
C -1.090 -0.467 -0.649
H -3.193 -0.798 -0.920
C 1.810 -0.088 -1.584
F -4.069 -1.941 2.675
H 2.464 4.273 0.018
O 3.858 1.097 -2.127
C 1.356 -0.109 -0.130
C 2.808 3.273 -0.232
H 0.673 -1.300 2.119
C -2.343 -0.930 -0.268
S 1.786 2.703 -1.598
O 2.151 0.200 0.734
H 0.970 -0.049 -2.274
C -0.177 -1.215 1.457
H 2.687 2.589 0.604
H 2.392 -0.990 -1.772
C 2.707 1.102 -1.806
H -0.980 0.054 -1.588
H -1.559 -2.167 2.793
C -3.841 -2.095 1.367
F -4.843 -1.502 0.713
O 0.448 2.321 -1.070
C -1.421 -1.694 1.832
C -2.502 -1.546 0.966
C -0.004 -0.610 0.211
F -3.928 -3.408 1.110
SMILES: C[S@](=O)C(=O)CC(=O)c1ccc(C(F)(F)F)cc1

21
C5H11NO2S2
H -1.907 2.580 -1.183
H 3.377 -0.758 1.392
C -1.227 2.606 -2.027
O -2.011 -1.759 -0.124
H -0.033 0.635 1.108
H -1.756 2.395 -2.953
H -0.758 3.584 -2.100
C 0.744 -1.305 0.928
C 2.807 -0.994 2.282
S 0.118 1.426 -1.800
H 1.422 -1.113 0.091
C -0.799 -0.109 -1.697
H 3.332 -0.994 3.225
N -0.341 -0.321 0.990
H -0.111 -0.932 -1.886
S -1.548 -0.410 -0.099
H 0.274 -2.276 0.779
O -2.427 0.679 0.180
H -1.607 -0.151 -2.427
H 0.943 -1.504 3.108
C 1.509 -1.280 2.212
SMILES: C=CCNS(=O)(=O)CSC

23
C9H11NO2
H -1.613 -1.129 -1.446
C -2.343 -0.320 -1.427
O 1.115 -0.704 -1.142
H 2.600 0.435 1.536
C 1.184 -0.547 0.214
N -1.195 -0.416 1.151
C 2.198 -0.074 -1.669
H -0.636 -1.201 3.084
C 0.083 -1.141 0.980
O -1.528 1.918 -1.545
H -0.065 -2.202 0.828
H 0.247 0.330 2.601
H -2.014 1.482 1.133
C -1.260 0.919 0.577
H 2.282 -0.103 -2.740
C -1.694 0.919 -0.881
H -3.152 -0.640 -0.772
H 3.866 1.030 -0.825
C 2.955 0.476 -0.691
H -0.320 1.478 0.639
H -2.707 -0.123 -2.430
C -0.295 -0.556 2.288
C 2.292 0.168 0.541
SMILES: CC(=O)C[N@]1C[C@@H]1c1ccco1

21
C9H9NO2
H -1.176 3.169 3.273
H 0.462 -0.224 -2.312
H 1.385 -3.740 -1.462
H -2.856 2.464 3.587
O 1.613 -1.819 0.188
H 2.204 -0.032 -2.076
H 1.661 -2.659 -2.859
C 1.036 0.768 -0.493
H 0.249 2.256 1.496
O 1.850 1.619 -0.219
C 1.357 -1.663 -0.984
C 1.265 -0.260 -1.573
C -0.272 0.697 0.236
N -1.959 -1.092 -0.574
C -1.941 2.449 3.015
C -0.533 1.546 1.252
C -1.224 -0.286 -0.184
H -2.524 0.852 1.772
C -1.753 1.570 2.021
H 0.046 -2.813 -2.175
C 1.109 -2.801 -1.930
SMILES: C=C/C=C(\C#N)C(=O)CC(C)=O

19
C5H9NO4
O -2.918 -0.557 -0.893
H -0.728 -1.770 1.330
O -1.189 -0.254 -2.312
C -1.074 -0.736 1.248
H 0.668 0.150 2.172
H 2.543 -0.087 -2.076
N -0.812 -0.250 -0.094
C 1.183 0.765 -0.689
H -0.640 -0.235 3.285
O 0.521 -0.428 -0.478
C -1.738 -0.391 -1.091
C -0.414 0.144 2.290
H -1.933 -0.296 -2.922
H -2.155 -0.728 1.349
C 2.578 0.458 -1.134
H 3.122 1.387 -1.258
H 3.072 -0.176 -0.401
H -0.774 1.167 2.210
O 0.688 1.838 -0.535
SMILES: CCN(OC(C)=O)C(=O)O